Conformers (computed, isolated molecules, atoms numbered as in the SMILES, hydrogens last, ±0.1 kcal/mol)

**CO[P@@H]CBr**

conformer: shape | ΔE (kcal/mol)
1: C1-O2-P3-C4 113°; O2-P3-C4-Br5 -78° | 0.00
2: C1-O2-P3-C4 145°; O2-P3-C4-Br5 165° | 0.19
3: C1-O2-P3-C4 125°; O2-P3-C4-Br5 -76° | 0.40
4: C1-O2-P3-C4 93°; O2-P3-C4-Br5 48° | 0.46
5: C1-O2-P3-C4 157°; O2-P3-C4-Br5 54° | 0.77

**CO[P@@H]CC(=O)O**

1: C1-O2-P3-C4 83°; O2-P3-C4-C5 33°; P3-C4-C5-O6 -97°; C4-C5-O7-H14 -176° | 0.00
2: C1-O2-P3-C4 111°; O2-P3-C4-C5 -84°; P3-C4-C5-O6 32°; C4-C5-O7-H14 -179° | 0.78
3: C1-O2-P3-C4 174°; O2-P3-C4-C5 60°; P3-C4-C5-O6 129°; C4-C5-O7-H14 9°; hydrogen bond O7-H···O2 1.84 Å | 2.02
4: C1-O2-P3-C4 165°; O2-P3-C4-C5 166°; P3-C4-C5-O6 -6°; C4-C5-O7-H14 180° | 2.08

**CO[P@@H]CCC(C)=O**

1: C1-O2-P3-C4 103°; O2-P3-C4-C5 35°; P3-C4-C5-C6 -76°; C4-C5-C6-C7 150° | 0.00
2: C1-O2-P3-C4 165°; O2-P3-C4-C5 48°; P3-C4-C5-C6 180°; C4-C5-C6-C7 177° | 1.47
3: C1-O2-P3-C4 165°; O2-P3-C4-C5 50°; P3-C4-C5-C6 77°; C4-C5-C6-C7 -166° | 1.47
4: C1-O2-P3-C4 115°; O2-P3-C4-C5 47°; P3-C4-C5-C6 76°; C4-C5-C6-C7 -165° | 1.64
5: C1-O2-P3-C4 133°; O2-P3-C4-C5 -74°; P3-C4-C5-C6 67°; C4-C5-C6-C7 60° | 1.96